# Calculated enthalpies of homolysis (gas phase, 298.15 K, some bonds left out, from a machine-learned potential, ±2 kJ/mol)

## CC(=O)ON1CCOC(C(C)=O)C1

| bond | radicals formed | enthalpy of homolysis (kJ/mol) |
| --- | --- | --- |
| C-C | [CH3] (methyl radical) + CC(=O)C1CN(O[C]=O)CCO1 | 386 |
| C-O | C[C]=O (acetyl radical) + CC(=O)C1CN([O])CCO1 | 283 |
| N-O | CC([O])=O + CC(=O)C1C[N]CCO1 | 228 |
| C-C | CC(=O)ON1C[CH]OCC1 + C[C]=O (acetyl radical) | 339 |
| C-C | CC(=O)ON1CCOC([C]=O)C1 + [CH3] (methyl radical) | 363 |
| C-H | [CH2]C(=O)ON1CCOC(C(C)=O)C1 + [H] (hydrogen atom) | 412 |
| C-H | CC(=O)ON1[CH]COC(C(C)=O)C1 + [H] (hydrogen atom) | 417 |
| C-H | CC(=O)ON1C[CH]OC(C(C)=O)C1 + [H] (hydrogen atom) | 410 |
| C-H | [CH2]C(=O)C1CN(OC(C)=O)CCO1 + [H] (hydrogen atom) | 400 |
| C-H | CC(=O)ON1[CH]C(C(C)=O)OCC1 + [H] (hydrogen atom) | 403 |

## CC(=O)ON1CCOC(C)C1

| bond | radicals formed | enthalpy of homolysis (kJ/mol) |
| --- | --- | --- |
| C-C | [CH3] (methyl radical) + CC1CN(O[C]=O)CCO1 | 384 |
| C-O | C[C]=O (acetyl radical) + CC1CN([O])CCO1 | 280 |
| N-O | CC([O])=O + CC1C[N]CCO1 | 227 |
| C-C | CC(=O)ON1C[CH]OCC1 + [CH3] (methyl radical) | 377 |
| C-H | [CH2]C(=O)ON1CCOC(C)C1 + [H] (hydrogen atom) | 412 |
| C-H | CC(=O)ON1[CH]COC(C)C1 + [H] (hydrogen atom) | 403 |
| C-H | CC(=O)ON1C[CH]OC(C)C1 + [H] (hydrogen atom) | 407 |
| C-H | C[C]1CN(OC(C)=O)CCO1 + [H] (hydrogen atom) | 402 |
| C-H | [CH2]C1CN(OC(C)=O)CCO1 + [H] (hydrogen atom) | 431 |
| C-H | CC(=O)ON1[CH]C(C)OCC1 + [H] (hydrogen atom) | 404 |

## CC(=O)ON1CCOC(C2CC2)C1

| bond | radicals formed | enthalpy of homolysis (kJ/mol) |
| --- | --- | --- |
| C-C | [CH3] (methyl radical) + O=[C]ON1CCOC(C2CC2)C1 | 384 |
| C-O | C[C]=O (acetyl radical) + [O]N1CCOC(C2CC2)C1 | 280 |
| N-O | CC([O])=O + C1COC(C2CC2)C[N]1 | 227 |
| C-C | CC(=O)ON1C[CH]OCC1 + [CH]1CC1 | 412 |
| C-H | [CH2]C(=O)ON1CCOC(C2CC2)C1 + [H] (hydrogen atom) | 412 |
| C-H | CC(=O)ON1[CH]COC(C2CC2)C1 + [H] (hydrogen atom) | 403 |
| C-H | CC(=O)ON1C[CH]OC(C2CC2)C1 + [H] (hydrogen atom) | 407 |
| C-H | CC(=O)ON1CCO[C](C2CC2)C1 + [H] (hydrogen atom) | 402 |
| C-H | CC(=O)ON1CCOC([C]2CC2)C1 + [H] (hydrogen atom) | 452 |
| C-H | CC(=O)ON1CCOC(C2[CH]C2)C1 + [H] (hydrogen atom) | 456 |
| C-H | CC(=O)ON1[CH]C(C2CC2)OCC1 + [H] (hydrogen atom) | 404 |

## CC(=O)ON1CCOC(C=O)C1

| bond | radicals formed | enthalpy of homolysis (kJ/mol) |
| --- | --- | --- |
| C-C | [CH3] (methyl radical) + O=[C]ON1CCOC(C=O)C1 | 387 |
| C-O | C[C]=O (acetyl radical) + [O]N1CCOC(C=O)C1 | 283 |
| N-O | CC([O])=O + O=CC1C[N]CCO1 | 228 |
| C-C | CC(=O)ON1C[CH]OCC1 + [CH]=O (formyl radical) | 336 |
| C-H | [CH2]C(=O)ON1CCOC(C=O)C1 + [H] (hydrogen atom) | 413 |
| C-H | CC(=O)ON1[CH]COC(C=O)C1 + [H] (hydrogen atom) | 404 |
| C-H | CC(=O)ON1C[CH]OC(C=O)C1 + [H] (hydrogen atom) | 410 |
| C-H | CC(=O)ON1CCOC([C]=O)C1 + [H] (hydrogen atom) | 380 |
| C-H | CC(=O)ON1[CH]C(C=O)OCC1 + [H] (hydrogen atom) | 403 |

## CC(=O)ON1CCOC(CN)C1

| bond | radicals formed | enthalpy of homolysis (kJ/mol) |
| --- | --- | --- |
| C-C | [CH3] (methyl radical) + NCC1CN(O[C]=O)CCO1 | 385 |
| C-O | C[C]=O (acetyl radical) + NCC1CN([O])CCO1 | 280 |
| N-O | CC([O])=O + NCC1C[N]CCO1 | 227 |
| C-C | CC(=O)ON1C[CH]OCC1 + [CH2]N | 346 |
| C-N | [CH2]C1CN(OC(C)=O)CCO1 + [NH2] (amino radical) | 365 |
| C-H | [CH2]C(=O)ON1CCOC(CN)C1 + [H] (hydrogen atom) | 412 |
| C-H | CC(=O)ON1[CH]COC(CN)C1 + [H] (hydrogen atom) | 403 |
| C-H | CC(=O)ON1C[CH]OC(CN)C1 + [H] (hydrogen atom) | 412 |
| C-H | CC(=O)ON1CCO[C](CN)C1 + [H] (hydrogen atom) | 405 |
| C-H | CC(=O)ON1CCOC([CH]N)C1 + [H] (hydrogen atom) | 385 |
| N-H | CC(=O)ON1CCOC(C[NH])C1 + [H] (hydrogen atom) | 422 |
| C-H | CC(=O)ON1[CH]C(CN)OCC1 + [H] (hydrogen atom) | 403 |

## CC(=O)ON1CCOC(CO)C1

| bond | radicals formed | enthalpy of homolysis (kJ/mol) |
| --- | --- | --- |
| C-C | [CH3] (methyl radical) + O=[C]ON1CCOC(CO)C1 | 385 |
| C-O | C[C]=O (acetyl radical) + [O]N1CCOC(CO)C1 | 280 |
| N-O | CC([O])=O + OCC1C[N]CCO1 | 227 |
| C-C | CC(=O)ON1C[CH]OCC1 + [CH2]O | 365 |
| C-O | [CH2]C1CN(OC(C)=O)CCO1 + [OH] (hydroxyl radical) | 402 |
| C-H | [CH2]C(=O)ON1CCOC(CO)C1 + [H] (hydrogen atom) | 412 |
| C-H | CC(=O)ON1[CH]COC(CO)C1 + [H] (hydrogen atom) | 403 |
| C-H | CC(=O)ON1C[CH]OC(CO)C1 + [H] (hydrogen atom) | 404 |
| C-H | CC(=O)ON1CCO[C](CO)C1 + [H] (hydrogen atom) | 406 |
| C-H | CC(=O)ON1CCOC([CH]O)C1 + [H] (hydrogen atom) | 407 |
| O-H | CC(=O)ON1CCOC(C[O])C1 + [H] (hydrogen atom) | 449 |
| C-H | CC(=O)ON1[CH]C(CO)OCC1 + [H] (hydrogen atom) | 403 |

## CC(=O)ON1CCOC(Cc2ccccc2)C1

| bond | radicals formed | enthalpy of homolysis (kJ/mol) |
| --- | --- | --- |
| C-C | [CH3] (methyl radical) + O=[C]ON1CCOC(Cc2ccccc2)C1 | 384 |
| C-O | C[C]=O (acetyl radical) + [O]N1CCOC(Cc2ccccc2)C1 | 281 |
| N-O | CC([O])=O + c1ccc(CC2C[N]CCO2)cc1 | 228 |
| C-C | CC(=O)ON1C[CH]OCC1 + [CH2]c1ccccc1 (benzyl radical) | 325 |
| C-C | [CH2]C1CN(OC(C)=O)CCO1 + [c]1ccccc1 (phenyl radical) | 436 |
| C-H | [CH2]C(=O)ON1CCOC(Cc2ccccc2)C1 + [H] (hydrogen atom) | 411 |
| C-H | CC(=O)ON1[CH]COC(Cc2ccccc2)C1 + [H] (hydrogen atom) | 404 |
| C-H | CC(=O)ON1C[CH]OC(Cc2ccccc2)C1 + [H] (hydrogen atom) | 408 |
| C-H | CC(=O)ON1CCO[C](Cc2ccccc2)C1 + [H] (hydrogen atom) | 403 |
| C-H | CC(=O)ON1CCOC([CH]c2ccccc2)C1 + [H] (hydrogen atom) | 375 |
| C-H | CC(=O)ON1CCOC(Cc2c[c]ccc2)C1 + [H] (hydrogen atom) | 471 |
| C-H | CC(=O)ON1CCOC(Cc2cc[c]cc2)C1 + [H] (hydrogen atom) | 473 |
| C-H | CC(=O)ON1[CH]C(Cc2ccccc2)OCC1 + [H] (hydrogen atom) | 407 |

## CC(=O)ON1CCOC(Cl)C1

| bond | radicals formed | enthalpy of homolysis (kJ/mol) |
| --- | --- | --- |
| C-C | [CH3] (methyl radical) + O=[C]ON1CCOC(Cl)C1 | 387 |
| C-O | C[C]=O (acetyl radical) + [O]N1CCOC(Cl)C1 | 280 |
| N-O | CC([O])=O + ClC1C[N]CCO1 | 225 |
| C-Cl | CC(=O)ON1C[CH]OCC1 + [Cl] (chlorine atom) | 349 |
| C-H | [CH2]C(=O)ON1CCOC(Cl)C1 + [H] (hydrogen atom) | 412 |
| C-H | CC(=O)ON1[CH]COC(Cl)C1 + [H] (hydrogen atom) | 406 |
| C-H | CC(=O)ON1C[CH]OC(Cl)C1 + [H] (hydrogen atom) | 416 |
| C-H | CC(=O)ON1CCO[C](Cl)C1 + [H] (hydrogen atom) | 404 |
| C-H | CC(=O)ON1[CH]C(Cl)OCC1 + [H] (hydrogen atom) | 390 |